# Geometry, calculated (gas phase, Å, at the energy minimum)

## CC(=O)Nc1cccc2ccc(OC(C)=O)cc12, C14H13NO3

31
C14H13NO3
H 1.442 4.164 -2.598
O -0.158 -2.987 -0.984
H 1.096 1.338 -0.761
C -1.329 -0.237 1.930
C -1.783 0.675 2.911
H 0.196 -4.260 -3.154
C -0.593 0.235 0.812
H -0.512 3.543 1.625
C -0.467 -2.018 -0.037
H -2.163 -1.978 2.888
C -1.604 -1.623 2.033
C 1.780 3.429 -1.873
H 0.317 -0.362 -1.080
H 2.710 3.789 -1.437
O 0.177 4.306 -0.336
H 1.972 2.481 -2.373
O 1.823 -2.067 -1.606
C -0.741 2.494 1.704
H 1.969 -4.059 -3.212
H -2.351 0.301 3.752
H 1.201 -5.038 -1.941
C -1.174 -2.504 1.079
C 1.006 -2.941 -1.690
C 1.104 -4.153 -2.566
C -1.504 2.009 2.786
H -1.376 -3.563 1.149
H -1.854 2.710 3.530
C -0.279 1.628 0.739
N 0.539 2.049 -0.324
C 0.747 3.327 -0.776
C -0.191 -0.686 -0.189

Rotational constants (GHz): 0.564, 0.297, 0.198

## CC(=O)Oc1ccc2cccc(C(C)=O)c2c1, C14H12O3

29
C14H12O3
C -3.102 -1.785 -0.084
C 3.560 3.600 0.901
H -4.032 -2.332 -0.029
H -2.023 -3.446 -0.898
C 0.344 -4.010 -1.338
H 4.047 3.881 1.827
H -0.530 3.301 1.030
C -0.586 2.282 0.677
C -0.741 -1.756 -0.691
C 0.564 1.648 0.176
O 1.753 2.364 0.061
H 1.462 -0.068 -0.677
C 2.312 2.833 1.211
C 0.557 0.362 -0.284
C -1.754 1.574 0.716
O 1.398 -1.933 -1.722
H -0.384 -4.328 -2.084
C 0.416 -2.499 -1.280
H 3.301 4.490 0.331
C -3.033 -0.482 0.329
H 4.224 2.996 0.287
C -1.814 0.233 0.262
C -1.948 -2.417 -0.581
O 1.847 2.647 2.300
C -0.646 -0.391 -0.258
H -2.655 2.029 1.105
H 0.048 -4.434 -0.380
H -3.908 0.020 0.720
H 1.323 -4.379 -1.625

Rotational constants (GHz): 0.820, 0.300, 0.230